Heats of reaction, computed (gas phase, 298.15 K, machine-learned potential, ±3 kJ/mol):

reaction	heat of reaction (kJ/mol)	ΔG (kJ/mol)
O=CC1CCCC(F)O1 + hydroxylamine, NO → ON=CC1CCCC(F)O1 + water, O	-56	-48
O=CC1CCCC(F)O1 + hydrogen peroxide, OO → O=C(O)C1CCCC(F)O1 + water, O	-365	-358